Calculated effects of one substituent (gas phase, 298.15 K, ±0.5 kcal/mol)

Bond dissociation enthalpy:

| substituent | molecule | product | bond dissociation enthalpy (kcal/mol) |
| --- | --- | --- | --- |
| vinyl | C=CCNCC=C | C=C[CH]NCC=C + [H] | 77.1 |
| carboxy | C=CCNCC(=O)O | C=CCN[CH]C(=O)O + [H] | 78.9 |
| phenyl | C=CCNCc1ccccc1 | C=CCN[CH]c1ccccc1 + [H] | 80.7 |
| ethynyl | C#CCNCC=C | C#C[CH]NCC=C + [H] | 81.9 |
| nitro | C=CCNC[N+](=O)[O-] | C=CCN[CH][N+](=O)[O-] + [H] | 84.1 |
| cyano | C=CCNCC#N | C=CCN[CH]C#N + [H] | 84.4 |
| carbamoyl | C=CCNCC(N)=O | C=CCN[CH]C(N)=O + [H] | 86.8 |
| methylthio | C=CCNCSC | C=CCN[CH]SC + [H] | 89.8 |
| mercapto | C=CCNCS | C=CCN[CH]S + [H] | 90.4 |
| cyclopropyl | C=CCNCC1CC1 | C=CCN[CH]C1CC1 + [H] | 91.4 |
| trifluoromethyl | C=CCNCC(F)(F)F | C=CCN[CH]C(F)(F)F + [H] | 91.5 |
| dimethylamino | C=CCNCN(C)C | C=CCN[CH]N(C)C + [H] | 92.2 |
| isopropyl | C=CCNCC(C)C | C=CCN[CH]C(C)C + [H] | 92.3 |
| tert-butyl | C=CCNCC(C)(C)C | C=CCN[CH]C(C)(C)C + [H] | 92.4 |
| H | C=CCNC | [CH2]NCC=C + [H] | 92.7 |
| hydroxymethyl | C=CCNCCO | C=CCN[CH]CO + [H] | 92.9 |
| methoxy | C=CCNCOC | C=CCN[CH]OC + [H] | 94.4 |
| hydroxy | C=CCNCO | C=CCN[CH]O + [H] | 95.3 |
| acetoxy | C=CCNCOC(C)=O | C=CCN[CH]OC(C)=O + [H] | 97.3 |
| fluoro | C=CCNCF | C=CCN[CH]F + [H] | 99.5 |

Deprotonation enthalpy:

| substituent | molecule | product | deprotonation enthalpy (kcal/mol) |
| --- | --- | --- | --- |
| trifluoromethyl | O=C(OCCO)C(O)C(F)(F)F | O=C(OCCO)C([O-])C(F)(F)F | 341.2 |
| hydroxy | O=C(OCCO)C(O)O | O=C(OCCO)C([O-])O | 344.0 |
| cyano | N#CC(O)C(=O)OCCO | N#CC([O-])C(=O)OCCO | 345.8 |
| methoxy | COC(O)C(=O)OCCO | COC([O-])C(=O)OCCO | 346.6 |
| ethynyl | C#CC(O)C(=O)OCCO | C#CC([O-])C(=O)OCCO | 348.9 |
| amino | NC(O)C(=O)OCCO | NC([O-])C(=O)OCCO | 349.0 |
| methoxycarbonyl | COC(=O)C(O)C(=O)OCCO | COC(=O)C([O-])C(=O)OCCO | 349.9 |
| carbamoyl | NC(=O)C(O)C(=O)OCCO | NC(=O)C([O-])C(=O)OCCO | 350.1 |
| acetamido | CC(=O)NC(O)C(=O)OCCO | CC(=O)NC([O-])C(=O)OCCO | 350.2 |
| hydroxymethyl | O=C(OCCO)C(O)CO | O=C(OCCO)C([O-])CO | 350.4 |
| vinyl | C=CC(O)C(=O)OCCO | C=CC([O-])C(=O)OCCO | 351.1 |
| tert-butyl | CC(C)(C)C(O)C(=O)OCCO | CC(C)(C)C([O-])C(=O)OCCO | 352.0 |
| formyl | O=CC(O)C(=O)OCCO | O=CC([O-])C(=O)OCCO | 352.2 |
| ethyl | CCC(O)C(=O)OCCO | CCC([O-])C(=O)OCCO | 353.6 |
| acetyl | CC(=O)C(O)C(=O)OCCO | CC(=O)C([O-])C(=O)OCCO | 354.7 |
| dimethylamino | CN(C)C(O)C(=O)OCCO | CN(C)C([O-])C(=O)OCCO | 358.5 |
| phenyl | O=C(OCCO)C(O)c1ccccc1 | O=C(OCCO)C([O-])c1ccccc1 | 360.6 |
| cyclopropyl | O=C(OCCO)C(O)C1CC1 | O=C(OCCO)C([O-])C1CC1 | 362.5 |
| methyl | CC(O)C(=O)OCCO | CC([O-])C(=O)OCCO | 364.1 |
| H | O=C(CO)OCCO | O=C(C[O-])OCCO | 366.3 |

Esterification with methanol with CO:

| substituent | molecule | product | reaction enthalpy (kcal/mol) |
| --- | --- | --- | --- |
| acetoxy | CC#CN(OC(C)=O)C(=O)O | CC#CN(OC(C)=O)C(=O)OC + O | -5.1 |
| 4-cyanophenyl | CC#CN(C(=O)O)c1ccc(C#N)cc1 | CC#CN(C(=O)OC)c1ccc(C#N)cc1 + O | -5.1 |
| cyanomethyl | CC#CN(CC#N)C(=O)O | CC#CN(CC#N)C(=O)OC + O | -5.0 |
| 2-furyl | CC#CN(C(=O)O)c1ccco1 | CC#CN(C(=O)OC)c1ccco1 + O | -4.9 |
| H | CC#CNC(=O)O | CC#CNC(=O)OC + O | -4.6 |
| acetyl | CC#CN(C(C)=O)C(=O)O | CC#CN(C(C)=O)C(=O)OC + O | -0.1 |